Electron affinities of radicals, calculated (gas phase, 298.15 K, from a machine-learned potential, ±3 kJ/mol):

{"radical": "N#C[CH]Oc1cccc(Cc2ccccc2)c1", "anion": "N#C[CH-]Oc1cccc(Cc2ccccc2)c1", "electron_affinity_kj_per_mol": 172.9}